## Bond dissociation enthalpies of CC(=O)Oc1cccc(NC(=O)CBr)c1, calculated (isolated molecules, 298.15 K, from a machine-learned potential, ±3 kJ/mol)

| bond | radicals formed | bond dissociation enthalpy (kJ/mol) |
| --- | --- | --- |
| C-H | CC(=O)Oc1[c]c(NC(=O)CBr)ccc1 + [H] (hydrogen atom) | 482 |
| C-H | CC(=O)Oc1[c]ccc(NC(=O)CBr)c1 + [H] (hydrogen atom) | 478 |
| C-H | CC(=O)Oc1cc[c]c(NC(=O)CBr)c1 + [H] (hydrogen atom) | 477 |
| C-H | CC(=O)Oc1c[c]cc(NC(=O)CBr)c1 + [H] (hydrogen atom) | 474 |
| C-N | CC(=O)Oc1c[c]ccc1 + [NH]C(=O)CBr | 471 |
| C-O | CC([O])=O + O=C(CBr)Nc1c[c]ccc1 | 418 |
| C-H | [CH2]C(=O)Oc1cccc(NC(=O)CBr)c1 + [H] (hydrogen atom) | 412 |
| N-H | CC(=O)Oc1cccc([N]C(=O)CBr)c1 + [H] (hydrogen atom) | 409 |
| C-H | CC(=O)Oc1cccc(NC(=O)[CH]Br)c1 + [H] (hydrogen atom) | 393 |
| C-C | [CH3] (methyl radical) + O=[C]Oc1cccc(NC(=O)CBr)c1 | 390 |
| C-C | CC(=O)Oc1cccc(N[C]=O)c1 + [CH2]Br | 361 |
| C-N | CC(=O)Oc1cccc([NH])c1 + O=[C]CBr | 354 |
| C-O | C[C]=O (acetyl radical) + [O]c1cccc(NC(=O)CBr)c1 | 320 |
| C-Br | [CH2]C(=O)Nc1cccc(OC(C)=O)c1 + [Br] (bromine atom) | 275 |